## Conformers, computed (isolated molecules, atoms numbered as in the SMILES, hydrogens last, machine-learned potential, ±0.4 kJ/mol)

### O=C(/C=C/B(O)O)CCl

| conformer | shape | energy above the lowest (kJ/mol) |
| --- | --- | --- |
| 1 | O1-C2-C3-C4 -3°; C3-C4-B5-O6 -2°; C4-B5-O6-H12 180°; C4-B5-O7-H13 0°; O1-C2-C8-Cl9 126° | 0.00 |
| 2 | O1-C2-C3-C4 175°; C3-C4-B5-O6 -179°; C4-B5-O6-H12 1°; C4-B5-O7-H13 -180°; O1-C2-C8-Cl9 112° | 2.44 |
| 3 | O1-C2-C3-C4 -5°; C3-C4-B5-O6 6°; C4-B5-O6-H12 2°; C4-B5-O7-H13 -179°; O1-C2-C8-Cl9 134° | 3.33 |

### O=C(/C=C\B(O)O)CCl

| conformer | shape | energy above the lowest (kJ/mol) |
| --- | --- | --- |
| 1 | O1-C2-C3-C4 -2°; C3-C4-B5-O6 -178°; C4-B5-O6-H12 180°; C4-B5-O7-H13 0°; O1-C2-C8-Cl9 124°; hydrogen bond O7-H···O1 1.74 Å | 0.00 |
| 2 | O1-C2-C3-C4 -1°; C3-C4-B5-O6 94°; C4-B5-O6-H12 179°; C4-B5-O7-H13 -180°; O1-C2-C8-Cl9 -126° | 27.63 |
| 3 | O1-C2-C3-C4 -99°; C3-C4-B5-O6 -8°; C4-B5-O6-H12 177°; C4-B5-O7-H13 -180°; O1-C2-C8-Cl9 -121° | 39.75 |

### O=C(/C=C\B(O)O)COC(F)(F)F

| conformer | shape | energy above the lowest (kJ/mol) |
| --- | --- | --- |
| 1 | O1-C2-C3-C4 4°; C3-C4-B5-O6 95°; C4-B5-O6-H16 178°; C4-B5-O7-H17 13°; O1-C2-C8-O9 172° | 0.00 |
| 2 | O1-C2-C3-C4 0°; C3-C4-B5-O6 95°; C4-B5-O6-H16 -10°; C4-B5-O7-H17 10°; O1-C2-C8-O9 176° | 8.86 |
| 3 | O1-C2-C3-C4 0°; C3-C4-B5-O6 95°; C4-B5-O6-H16 180°; C4-B5-O7-H17 -180°; O1-C2-C8-O9 177° | 9.88 |

### O=C(/C=C/B(O)O)COc1ccccc1

| conformer | shape | energy above the lowest (kJ/mol) |
| --- | --- | --- |
| 1 | O1-C2-C3-C4 2°; C3-C4-B5-O6 -179°; C4-B5-O6-H18 0°; C4-B5-O7-H19 -179°; O1-C2-C8-O9 -160° | 0.00 |
| 2 | O1-C2-C3-C4 3°; C3-C4-B5-O6 -20°; C4-B5-O6-H18 -4°; C4-B5-O7-H19 180°; O1-C2-C8-O9 -164° | 0.93 |
| 3 | O1-C2-C3-C4 -3°; C3-C4-B5-O6 -157°; C4-B5-O6-H18 -180°; C4-B5-O7-H19 4°; O1-C2-C8-O9 163° | 0.95 |

### O=C(/C=C\B(O)O)COc1ccccc1

| conformer | shape | energy above the lowest (kJ/mol) |
| --- | --- | --- |
| 1 | O1-C2-C3-C4 162°; C3-C4-B5-O6 128°; C4-B5-O6-H18 -10°; C4-B5-O7-H19 -177°; O1-C2-C8-O9 150° | 0.00 |
| 2 | O1-C2-C3-C4 5°; C3-C4-B5-O6 96°; C4-B5-O6-H18 178°; C4-B5-O7-H19 13°; O1-C2-C8-O9 167° | 3.26 |
| 3 | O1-C2-C3-C4 166°; C3-C4-B5-O6 125°; C4-B5-O6-H18 -8°; C4-B5-O7-H19 -178°; O1-C2-C8-O9 141° | 3.97 |

### O=C(/C=C/B(O)O)Cc1ccc(C(F)(F)F)cc1

| conformer | shape | energy above the lowest (kJ/mol) |
| --- | --- | --- |
| 1 | O1-C2-C3-C4 180°; C3-C4-B5-O6 -175°; C4-B5-O6-H21 -180°; C4-B5-O7-H22 1°; O1-C2-C8-C9 -98° | 0.00 |
| 2 | O1-C2-C3-C4 -179°; C3-C4-B5-O6 175°; C4-B5-O6-H21 -180°; C4-B5-O7-H22 -1°; O1-C2-C8-C9 98° | 0.14 |
| 3 | O1-C2-C3-C4 -174°; C3-C4-B5-O6 6°; C4-B5-O6-H21 -179°; C4-B5-O7-H22 1°; O1-C2-C8-C9 101° | 1.41 |